Calculated reaction thermochemistry (gas phase, 298.15 K, ±0.7 kcal/mol):

reaction: type | reaction enthalpy (kcal/mol)
O=[N+]([O-])c1cc(F)cc2[nH]c(S)nc12 + O (water) = Fc1ccc2nc(S)[nH]c2c1 + O[N+](=O)[O-] (nitric acid): reverse of the nitration of the aromatic ring with nitric acid | 24.6
O=[N+]([O-])c1cc(F)ccc1C1CN1 + O (water) = Fc1ccc(C2CN2)cc1 + O[N+](=O)[O-] (nitric acid): reverse of the nitration of the aromatic ring with nitric acid | 27.1
CC(=O)OCCC#N + CS(C)(=O)=O (dimethyl sulfone) = CS(=O)(=O)CC(=O)OCCC#N + C (methane): reverse of the exchange of groups with methane | 0.2
Cc1ccc(Cl)c(O[N+](=O)[O-])c1 + Cl (hydrogen chloride) = Cc1cccc(O[N+](=O)[O-])c1 + ClCl (chlorine): reverse of the chlorination of the aromatic ring | 27.9
CC(CCl)c1ccccc1C#N + Cl (hydrogen chloride) = CC(C)c1ccccc1C#N + ClCl (chlorine): reverse of the chlorination of a saturated carbon | 28.7
CCc1c(C2CC2)ccnc1Cl + Cl (hydrogen chloride) = CCc1cnccc1C1CC1 + ClCl (chlorine): reverse of the chlorination of the aromatic ring | 30.9
CCc1c(S(=O)(=O)Nc2ccc([N+](=O)[O-])cc2)nnc(F)c1C(C)NC + O (water) = CCc1c(S(=O)(=O)Nc2ccccc2)nnc(F)c1C(C)NC + O[N+](=O)[O-] (nitric acid): reverse of the nitration of the aromatic ring with nitric acid | 30.1